Bond dissociation enthalpy by substituent (computed, isolated molecules, 298.15 K, from a machine-learned potential, ±0.5 kcal/mol)

substituent: molecule; product; bond dissociation enthalpy (kcal/mol)
ethyl: CCN1CC([N+](=O)[O-])CC1=O; CCN1[CH]C([N+](=O)[O-])CC1=O + [H]; 89.7
amino: NN1CC([N+](=O)[O-])CC1=O; NN1[CH]C([N+](=O)[O-])CC1=O + [H]; 91.4
methylthio: CSN1CC([N+](=O)[O-])CC1=O; CSN1[CH]C([N+](=O)[O-])CC1=O + [H]; 91.6
hydroxymethyl: O=C1CC([N+](=O)[O-])CN1CO; O=C1CC([N+](=O)[O-])[CH]N1CO + [H]; 91.7
vinyl: C=CN1CC([N+](=O)[O-])CC1=O; C=CN1[CH]C([N+](=O)[O-])CC1=O + [H]; 91.8
acetyl: CC(=O)N1CC([N+](=O)[O-])CC1=O; CC(=O)N1[CH]C([N+](=O)[O-])CC1=O + [H]; 93.7
fluoro: O=C1CC([N+](=O)[O-])CN1F; O=C1CC([N+](=O)[O-])[CH]N1F + [H]; 94.4
carboxy: O=C(O)N1CC([N+](=O)[O-])CC1=O; O=C(O)N1[CH]C([N+](=O)[O-])CC1=O + [H]; 94.6